**Electron affinities of radicals (computed, isolated molecules, 298.15 K, from a machine-learned potential, ±0.5 kcal/mol)**

radical: anion, electron affinity (kcal/mol)
[CH2]C(=O)CCC(C)=S: [CH2-]C(=O)CCC(C)=S, 51.3
CC(=O)[CH]CC(C)=S: CC(=O)[CH-]CC(C)=S, 53.8
C=CCC(=N)[O]: C=CCC(=N)[O-], 67.9
N#Cc1ccncc1[O]: N#Cc1ccncc1[O-], 77.1
N#C[CH]C(=O)CCC=O: N#C[CH-]C(=O)CCC=O, 71.5
N#CCC(=O)[CH]CC=O: N#CCC(=O)[CH-]CC=O, 64.2
N#CCC(=O)C[CH]C=O: N#CCC(=O)C[CH-]C=O, 62.9
[C]#CC1CN1CCO: [C-]#CC1CN1CCO, 76.8
C#CC1CN1CC[O]: C#CC1CN1CC[O-], 50.8